Bond dissociation enthalpies (calculated, isolated molecules, 298.15 K, some bonds left out, ±0.5 kcal/mol)

**CC(C)(C)c1cc(C(=O)O)no1**

bond	radicals formed	bond dissociation enthalpy (kcal/mol)
C-C	[CH3] (methyl radical) + C[C](C)c1cc(C(=O)O)no1	75.8
C-H	[CH2]C(C)(C)c1cc(C(=O)O)no1 + [H] (hydrogen atom)	103.1
C-C	CC(C)(C)c1c[c]no1 + O=[C]O	107.4
C-O	CC(C)(C)c1cc([C]=O)no1 + [OH] (hydroxyl radical)	109.9
C-C	C[C](C)C (tert-butyl radical) + O=C(O)c1c[c]on1	111.2
O-H	CC(C)(C)c1cc(C([O])=O)no1 + [H] (hydrogen atom)	111.5
C-H	CC(C)(C)c1[c]c(C(=O)O)no1 + [H] (hydrogen atom)	123.0

**CC(C)(C)c1cc(C(F)(F)F)on1**

bond	radicals formed	bond dissociation enthalpy (kcal/mol)
C-C	[CH3] (methyl radical) + C[C](C)c1cc(C(F)(F)F)on1	77.9
C-H	[CH2]C(C)(C)c1cc(C(F)(F)F)on1 + [H] (hydrogen atom)	102.8
C-C	C[C](C)C (tert-butyl radical) + FC(F)(F)c1c[c]no1	107.8
C-C	CC(C)(C)c1c[c]on1 + F[C](F)F	111.7
C-F	CC(C)(C)c1cc([C](F)F)on1 + [F] (fluorine atom)	118.5
C-H	CC(C)(C)c1[c]c(C(F)(F)F)on1 + [H] (hydrogen atom)	121.7

**CC(C)(C)c1cc(C=O)no1**

bond	radicals formed	bond dissociation enthalpy (kcal/mol)
C-C	[CH3] (methyl radical) + C[C](C)c1cc(C=O)no1	75.3
C-H	CC(C)(C)c1cc([C]=O)no1 + [H] (hydrogen atom)	92.8
C-C	CC(C)(C)c1c[c]no1 + [CH]=O (formyl radical)	101.1
C-H	[CH2]C(C)(C)c1cc(C=O)no1 + [H] (hydrogen atom)	103.1
C-C	C[C](C)C (tert-butyl radical) + O=Cc1c[c]on1	110.7
C-H	CC(C)(C)c1[c]c(C=O)no1 + [H] (hydrogen atom)	122.5

**CC(C)(C)c1cc(Cc2ccccc2)no1**

bond	radicals formed	bond dissociation enthalpy (kcal/mol)
C-C	[CH3] (methyl radical) + C[C](C)c1cc(Cc2ccccc2)no1	75.3
C-H	CC(C)(C)c1cc([CH]c2ccccc2)no1 + [H] (hydrogen atom)	83.1
C-C	[CH2]c1cc(C(C)(C)C)on1 + [c]1ccccc1 (phenyl radical)	94.1
C-C	CC(C)(C)c1c[c]no1 + [CH2]c1ccccc1 (benzyl radical)	96.9
C-H	[CH2]C(C)(C)c1cc(Cc2ccccc2)no1 + [H] (hydrogen atom)	103.0
C-C	C[C](C)C (tert-butyl radical) + [c]1cc(Cc2ccccc2)no1	109.0
C-H	CC(C)(C)c1cc(Cc2c[c]ccc2)no1 + [H] (hydrogen atom)	112.6
C-H	CC(C)(C)c1cc(Cc2[c]cccc2)no1 + [H] (hydrogen atom)	112.6
C-H	CC(C)(C)c1cc(Cc2cc[c]cc2)no1 + [H] (hydrogen atom)	112.9
C-H	CC(C)(C)c1[c]c(Cc2ccccc2)no1 + [H] (hydrogen atom)	121.0

**CC(C)(C)c1cc(Cc2ccccc2)on1**

bond	radicals formed	bond dissociation enthalpy (kcal/mol)
C-C	[CH3] (methyl radical) + C[C](C)c1cc(Cc2ccccc2)on1	78.0
C-H	CC(C)(C)c1cc([CH]c2ccccc2)on1 + [H] (hydrogen atom)	82.5
C-C	[CH2]c1cc(C(C)(C)C)no1 + [c]1ccccc1 (phenyl radical)	90.9
C-C	CC(C)(C)c1c[c]on1 + [CH2]c1ccccc1 (benzyl radical)	99.3
C-H	[CH2]C(C)(C)c1cc(Cc2ccccc2)on1 + [H] (hydrogen atom)	102.7
C-C	C[C](C)C (tert-butyl radical) + [c]1cc(Cc2ccccc2)on1	106.0
C-H	CC(C)(C)c1cc(Cc2c[c]ccc2)on1 + [H] (hydrogen atom)	112.7
C-H	CC(C)(C)c1cc(Cc2[c]cccc2)on1 + [H] (hydrogen atom)	112.9
C-H	CC(C)(C)c1cc(Cc2cc[c]cc2)on1 + [H] (hydrogen atom)	113.0
C-H	CC(C)(C)c1[c]c(Cc2ccccc2)on1 + [H] (hydrogen atom)	121.0

**CC(C)(C)c1cc(Cl)on1**

bond	radicals formed	bond dissociation enthalpy (kcal/mol)
C-C	[CH3] (methyl radical) + C[C](C)c1cc(Cl)on1	78.0
C-Cl	CC(C)(C)c1c[c]on1 + [Cl] (chlorine atom)	99.3
C-H	[CH2]C(C)(C)c1cc(Cl)on1 + [H] (hydrogen atom)	103.1
C-C	C[C](C)C (tert-butyl radical) + Clc1c[c]no1	106.5
C-H	CC(C)(C)c1[c]c(Cl)on1 + [H] (hydrogen atom)	121.7

**CC(C)(C)c1cc(F)on1**

bond	radicals formed	bond dissociation enthalpy (kcal/mol)
C-C	[CH3] (methyl radical) + C[C](C)c1cc(F)on1	77.0
C-C	C[C](C)C (tert-butyl radical) + Fc1c[c]no1	105.5
C-H	CC(C)(C)c1[c]c(F)on1 + [H] (hydrogen atom)	122.3
C-F	CC(C)(C)c1c[c]on1 + [F] (fluorine atom)	128.2

**CC(C)(C)c1cc(N)no1**

bond	radicals formed	bond dissociation enthalpy (kcal/mol)
C-C	[CH3] (methyl radical) + C[C](C)c1cc(N)no1	75.3
N-H	CC(C)(C)c1cc([NH])no1 + [H] (hydrogen atom)	93.8
C-H	[CH2]C(C)(C)c1cc(N)no1 + [H] (hydrogen atom)	103.0
C-C	C[C](C)C (tert-butyl radical) + Nc1c[c]on1	108.6
C-N	CC(C)(C)c1c[c]no1 + [NH2] (amino radical)	109.5
C-H	CC(C)(C)c1[c]c(N)no1 + [H] (hydrogen atom)	120.8